# Computed enthalpies of isomers (isolated molecules, 298.15 K)

## C6H5F3O2 (±0.9 kJ/mol)

| isomer | relative enthalpy (kJ/mol) |
| --- | --- |
| O=C/C=C/C=C\OC(F)(F)F | 0 |
| O=C/C=C/C=C/OC(F)(F)F | 1 |
| O=C/C=C\C=C/OC(F)(F)F | 11 |
| O=C/C=C\C=C\OC(F)(F)F | 12 |

## C8H17NO (±0.8 kJ/mol)

| isomer | relative enthalpy (kJ/mol) |
| --- | --- |
| COC[C@H]1N[C@@H]1C(C)(C)C | 0 |
| COC[C@H]1N[C@H]1C(C)(C)C | 13 |

## C13H11ClN2O3 (±1.2 kJ/mol)

| isomer | relative enthalpy (kJ/mol) |
| --- | --- |
| O=C(Cc1cnon1)[C@H]1Cc2coc(/C=C/Cl)c2C1 | 0 |
| O=C(Cc1cnon1)[C@H]1Cc2coc(/C=C\Cl)c2C1 | 3 |

## C9H12O4 (±1 kJ/mol)

| isomer | relative enthalpy (kJ/mol) |
| --- | --- |
| C=C(CO/C=C\[C@H]1CO1)OC(C)=O | 0 |
| C=C(CO/C=C/[C@H]1CO1)OC(C)=O | 1 |

## C11H14ClN3O5S (±1.3 kJ/mol)

| isomer | relative enthalpy (kJ/mol) |
| --- | --- |
| CO[C@H]1C[C@H](Cl)[C@]1([C@H](O)C(C)=O)S(=O)(=O)c1cnnnc1 | 0 |
| CO[C@H]1C[C@@H](Cl)[C@]1([C@H](O)C(C)=O)S(=O)(=O)c1cnnnc1 | 1 |
| CO[C@H]1C[C@H](Cl)[C@]1([C@@H](O)C(C)=O)S(=O)(=O)c1cnnnc1 | 8 |
| CO[C@H]1C[C@H](Cl)[C@@]1([C@@H](O)C(C)=O)S(=O)(=O)c1cnnnc1 | 9 |

## C6H10O5S (±0.9 kJ/mol)

| isomer | relative enthalpy (kJ/mol) |
| --- | --- |
| C[S@](=O)COC(=O)OC[C@H]1CO1 | 0 |
| C[S@](=O)COC(=O)OC[C@@H]1CO1 | 3 |

## C12H24N2O2SSi (±3 kJ/mol)

| isomer | relative enthalpy (kJ/mol) |
| --- | --- |
| CO[C@H]1C[C@H]2CSN([Si](C)(C)C)[C@H]2[C@H]1NC(C)=O | 0 |
| CCS(=O)(=O)c1cc([Si](C)(C)CC(C)(C)C)n[nH]1 | 111 |
| CO[C@H]1CN[C@@H]([Si](C)(C)C)[C@H](SC(=O)N2CC2)C1 | 196 |
| C[Si](C)(C)[C@H](O)N1CC[C@H]2SC[C@H](/C=N/O)[C@H]2C1 | 223 |
| C[Si](C)(C)[C@]12CCS[C@H]([N+](=O)[O-])[C@H]1CCCCN2 | 340 |

## C14H21NO3S (±1.2 kJ/mol)

| isomer | relative enthalpy (kJ/mol) |
| --- | --- |
| CO[C@H]1CCCC[C@@H]1CNS(=O)(=O)c1ccccc1 | 0 |
| CO[C@H]1CCCC[C@H]1CNS(=O)(=O)c1ccccc1 | 7 |